## Geometry and vibrations of CC(C)(C)[C@@H]1NCC[C@@H]2CCCCC[C@@]21[N+](=O)[O-], C14H26N2O2, computed (gas phase, Å, at the energy minimum)

Frequencies (harmonic, cm-1): 61, 77, 103, 135, 154, 170, 183, 195, 205, 224, 235, 251, 280, 294, 309, 321, 343, 348, 366, 386, 393, 400, 407, 441, 461, 483, 523, 541, 586, 644, 669, 710, 753, 769, 780, 814, 840, 866, 880, 892, 919, 936, 948, 956, 958, 964, 970, 1005, 1020, 1038, 1048, 1054, 1078, 1092, 1107, 1115, 1148, 1166, 1175, 1183, 1217, 1231, 1239, 1246, 1260, 1270, 1279, 1298, 1307, 1328, 1341, 1355, 1373, 1373, 1379, 1387, 1389, 1397, 1402, 1403, 1409, 1412, 1420, 1435, 1445, 1476, 1482, 1485, 1489, 1493, 1495, 1500, 1502, 1509, 1511, 1515, 1518, 1525, 1533, 1591, 2942, 2959, 3027, 3028, 3031, 3038, 3040, 3041, 3045, 3046, 3047, 3054, 3061, 3073, 3083, 3084, 3098, 3099, 3107, 3110, 3111, 3115, 3118, 3134, 3146, 3559
Zero-point energy: 1045 kJ/mol
Entropy at 298.15 K (vibrations below 60 cm^-1 counted as 60): 539.4 J/(mol K)
Rotational constants (GHz): 0.644, 0.371, 0.327

44
CC(C)(C)[C@@H]1NCC[C@@H]2CCCCC[C@@]21[N+](=O)[O-] C14H26N2O2
C -0.8370 0.7413 -2.1149
H -1.5726 -2.2906 3.0215
C 1.9928 0.3841 -2.9982
C 0.2910 1.2256 -1.2102
H -2.1113 -2.1783 1.3459
H -0.0187 2.2019 -0.8288
C -0.9685 0.3423 0.7743
C 1.6083 1.4418 -1.9634
H -0.6185 -0.2430 -2.5272
N 1.3783 1.1727 0.9522
H 0.1066 0.9995 3.2734
H -0.9334 1.4369 -2.9513
H 1.2329 -1.4414 0.8568
H 0.1768 -1.6435 -0.5241
C 1.9750 -1.0707 -2.5118
H -2.3747 1.2715 2.8893
C -1.3192 -1.8955 2.0366
N -1.9193 -0.2042 -0.1909
C -1.1605 -0.3753 2.1456
H 0.9123 -0.5131 2.8397
C -0.0366 -0.0725 3.1381
H -2.9301 0.2498 -1.9466
H 1.5349 2.4004 -2.4815
H 2.9980 0.6312 -3.3449
H -0.3018 -0.4978 4.1066
H -2.6229 -0.2585 3.7347
O 2.4415 0.6776 1.2918
C 1.0006 -1.0449 -0.1294
H 2.7273 -1.6287 -3.0713
O 1.0266 2.3041 1.2552
H -3.3341 -0.0146 2.1499
H 2.5516 -2.2797 -0.8493
H 1.0188 -1.5399 -2.7540
H -0.4051 -2.3849 1.7109
H -2.7981 -0.3763 0.2749
C 2.2306 -1.2500 -1.0187
H -2.4327 1.6837 -1.0304
H 1.3445 0.4777 -3.8715
H -1.1760 1.4056 0.9653
C -2.1320 0.6692 -1.3348
C 0.4275 0.3535 0.0669
H 2.4228 1.5613 -1.2457
H 3.0556 -0.6201 -0.6874
C -2.4512 0.1917 2.7568